Computed bond dissociation enthalpy by substituent (isolated molecules, 298.15 K, ±2 kJ/mol)

| substituent | molecule | product | bond dissociation enthalpy (kJ/mol) |
| --- | --- | --- | --- |
| methyl | CC(NC(=O)c1ccccc1)C1CC1 | CC(NC(=O)c1c[c]ccc1)C1CC1 + [H] | 471.6 |
| tert-butyl | CC(C)(C)C(NC(=O)c1ccccc1)C1CC1 | CC(C)(C)C(NC(=O)c1c[c]ccc1)C1CC1 + [H] | 471.7 |
| isopropyl | CC(C)C(NC(=O)c1ccccc1)C1CC1 | CC(C)C(NC(=O)c1c[c]ccc1)C1CC1 + [H] | 471.7 |
| methoxycarbonyl | COC(=O)C(NC(=O)c1ccccc1)C1CC1 | COC(=O)C(NC(=O)c1c[c]ccc1)C1CC1 + [H] | 471.8 |
| hydroxymethyl | O=C(NC(CO)C1CC1)c1ccccc1 | O=C(NC(CO)C1CC1)c1c[c]ccc1 + [H] | 472.3 |
| fluoro | O=C(NC(F)C1CC1)c1ccccc1 | O=C(NC(F)C1CC1)c1c[c]ccc1 + [H] | 472.5 |
| nitro | O=C(NC(C1CC1)[N+](=O)[O-])c1ccccc1 | O=C(NC(C1CC1)[N+](=O)[O-])c1c[c]ccc1 + [H] | 473.0 |
| carboxy | O=C(NC(C(=O)O)C1CC1)c1ccccc1 | O=C(NC(C(=O)O)C1CC1)c1c[c]ccc1 + [H] | 473.7 |